Calculated conformers (gas phase, atoms numbered as in the SMILES, hydrogens last, ±0.4 kJ/mol):

C[C@@]1([Si](C)(C)C)[C@@H](OCF)S[C@](C)(O)[C@H]1C(=O)Br:

conformer	shape	energy above the lowest (kJ/mol)
1	C1-C2-Si3-C4 65°; C2-C7-O8-C9 -165°; C7-O8-C9-F10 71°; S11-C12-O14-H37 71°; C12-C15-C16-O17 72°	0.00
2	C1-C2-Si3-C4 -67°; C2-C7-O8-C9 -168°; C7-O8-C9-F10 68°; S11-C12-O14-H37 -59°; C12-C15-C16-O17 76°	1.39
3	C1-C2-Si3-C4 -178°; C2-C7-O8-C9 -165°; C7-O8-C9-F10 70°; S11-C12-O14-H37 56°; C12-C15-C16-O17 48°	3.09
4	C1-C2-Si3-C4 -64°; C2-C7-O8-C9 -167°; C7-O8-C9-F10 69°; S11-C12-O14-H37 88°; C12-C15-C16-O17 68°	5.74
5	C1-C2-Si3-C4 -169°; C2-C7-O8-C9 -157°; C7-O8-C9-F10 -75°; S11-C12-O14-H37 55°; C12-C15-C16-O17 46°	6.77

N#CC[C@@H](C=O)CCCO:

conformer	shape	energy above the lowest (kJ/mol)
1	C2-C3-C4-C5 -178°; C3-C4-C5-O6 0°; C3-C4-C7-C8 -57°; C4-C7-C8-C9 -172°; C7-C8-C9-O10 63°	0.00
2	C2-C3-C4-C5 162°; C3-C4-C5-O6 1°; C3-C4-C7-C8 68°; C4-C7-C8-C9 56°; C7-C8-C9-O10 52°	1.57
3	C2-C3-C4-C5 178°; C3-C4-C5-O6 -4°; C3-C4-C7-C8 -50°; C4-C7-C8-C9 -60°; C7-C8-C9-O10 -51°	3.58
4	C2-C3-C4-C5 168°; C3-C4-C5-O6 114°; C3-C4-C7-C8 155°; C4-C7-C8-C9 64°; C7-C8-C9-O10 61°; hydrogen bond O10-H···O6 2.02 Å	4.05
5	C2-C3-C4-C5 173°; C3-C4-C5-O6 -2°; C3-C4-C7-C8 162°; C4-C7-C8-C9 177°; C7-C8-C9-O10 -64°	5.10

O=C[C@@]1(C(=O)O)[C@@H](B(O)O)C[C@@H]2CC[C@@H]2[C@@H]1F:

conformer	shape	energy above the lowest (kJ/mol)
1	O1-C2-C3-C4 116°; C2-C3-C4-O5 130°; C3-C4-O6-H19 -177°; C3-C7-B8-O9 111°; C7-B8-O9-H21 178°; hydrogen bond O10-H···O5 1.89 Å	0.00
2	O1-C2-C3-C4 117°; C2-C3-C4-O5 111°; C3-C4-O6-H19 180°; C3-C7-B8-O9 -137°; C7-B8-O9-H21 12°	1.51
3	O1-C2-C3-C4 51°; C2-C3-C4-O5 133°; C3-C4-O6-H19 15°; C3-C7-B8-O9 -145°; C7-B8-O9-H21 12°; hydrogen bond O6-H···O1 1.85 Å	6.70
4	O1-C2-C3-C4 135°; C2-C3-C4-O5 -43°; C3-C4-O6-H19 179°; C3-C7-B8-O9 29°; C7-B8-O9-H21 179°	8.43
5	O1-C2-C3-C4 143°; C2-C3-C4-O5 142°; C3-C4-O6-H19 -179°; C3-C7-B8-O9 108°; C7-B8-O9-H21 -1°; hydrogen bond O10-H···O5 2.18 Å	22.31